**Computed interaction energies of OO and ClCl, O···Cl (isolated molecules, molecules kept rigid in the shapes that they have in contact, zero with the same shapes far apart, ±0.1 kcal/mol)**

distance (Å),energy (kcal/mol)
2.38,-0.5
2.58,-2.6
2.78,-3.0
2.98,-2.8
3.18,-2.3
3.48,-1.6
3.78,-1.1
4.28,-0.5
4.78,-0.3
5.78,-0.1
6.78,0.0
8.78,0.0